# Conformers (computed, gas phase, atoms numbered as in the SMILES, hydrogens last, machine-learned potential, ±0.4 kJ/mol)

## OOCc1ccccc1

conformer: shape, ΔE (kJ/mol)
1: H10-O1-O2-C3 -94°; O1-O2-C3-C4 68°; O2-C3-C4-C5 -111°, 0.0
2: H10-O1-O2-C3 118°; O1-O2-C3-C4 177°; O2-C3-C4-C5 -76°, 4.4
3: H10-O1-O2-C3 121°; O1-O2-C3-C4 177°; O2-C3-C4-C5 -87°, 4.5
4: H10-O1-O2-C3 -122°; O1-O2-C3-C4 -65°; O2-C3-C4-C5 -43°, 4.9

## O=C(O)[C@H]1CC(=O)N(Cc2ccccc2)C1

1: O1-C2-O3-H17 0°; O1-C2-C4-C5 -9°; C6-N8-C9-C10 94°; N8-C9-C10-C11 108°, 0.0
2: O1-C2-O3-H17 1°; O1-C2-C4-C5 -108°; C6-N8-C9-C10 94°; N8-C9-C10-C11 -73°, 0.5
3: O1-C2-O3-H17 -2°; O1-C2-C4-C5 -13°; C6-N8-C9-C10 114°; N8-C9-C10-C11 -49°, 0.5
4: O1-C2-O3-H17 0°; O1-C2-C4-C5 -103°; C6-N8-C9-C10 -117°; N8-C9-C10-C11 -118°, 0.8

## CS(=O)(=O)C/C(=N/O)B(O)O

1: C1-S2-C5-C6 62°; S2-C5-C6-N7 -102°; C6-N7-O8-H17 9°; C5-C6-B9-O10 -28°; C6-B9-O10-H18 -12°; hydrogen bond O8-H···O11 1.85 Å; hydrogen bond O10-H···O4 1.79 Å, 0.0
2: C1-S2-C5-C6 74°; S2-C5-C6-N7 -100°; C6-N7-O8-H17 -7°; C5-C6-B9-O10 -157°; C6-B9-O10-H18 -179°; hydrogen bond O8-H···O10 1.87 Å, 28.0

## Clc1nc(/N=C\c2ccc[nH]2)c[nH]1

1: N3-C4-N5-C6 0°; N5-C6-C7-C8 180°; hydrogen bond N11-H···N3 1.85 Å, 0.0
2: N3-C4-N5-C6 58°; N5-C6-C7-C8 2°, 35.9